## Conformers (computed, isolated molecules, atoms numbered as in the SMILES, hydrogens last, ±0.4 kJ/mol)

### NCC(CN)NC(=O)c1ccccc1

conformer: shape | ΔE (kJ/mol)
- 1: H15-N1-C2-C3 69°; N1-C2-C3-C4 -79°; C2-C3-C4-N5 60°; C3-C4-N5-H22 69°; C2-C3-N6-C7 157°; hydrogen bond N1-H···N5 2.30 Å | 0.0
- 2: H15-N1-C2-C3 76°; N1-C2-C3-C4 72°; C2-C3-C4-N5 175°; C3-C4-N5-H22 69°; C2-C3-N6-C7 75° | 9.6
- 3: H15-N1-C2-C3 61°; N1-C2-C3-C4 -66°; C2-C3-C4-N5 173°; C3-C4-N5-H22 -174°; C2-C3-N6-C7 72° | 13.3
- 4: H15-N1-C2-C3 -69°; N1-C2-C3-C4 171°; C2-C3-C4-N5 -71°; C3-C4-N5-H22 168°; C2-C3-N6-C7 158° | 16.0
- 5: H15-N1-C2-C3 -67°; N1-C2-C3-C4 56°; C2-C3-C4-N5 58°; C3-C4-N5-H22 -169°; C2-C3-N6-C7 156° | 17.0

### C#CCC(=O)Nc1cccc(C(C)C)c1

- 1: C2-C3-C4-O5 178°; C3-C4-N6-C7 -179°; C4-N6-C7-C8 177°; C10-C11-C12-C13 116° | 0.0
- 2: C2-C3-C4-O5 179°; C3-C4-N6-C7 180°; C4-N6-C7-C8 180°; C10-C11-C12-C13 -65° | 1.2
- 3: C2-C3-C4-O5 180°; C3-C4-N6-C7 179°; C4-N6-C7-C8 0°; C10-C11-C12-C13 -62° | 1.4
- 4: C2-C3-C4-O5 -180°; C3-C4-N6-C7 180°; C4-N6-C7-C8 -1°; C10-C11-C12-C13 116° | 1.5

### c1ncc2c(n1)CCSC[C@@H]2CCCC1CNCNC1

- 1: C10-C11-C12-C13 170°; C11-C12-C13-C14 -179°; C12-C13-C14-C15 -179°; C13-C14-C15-C16 -65°; C14 on C15 equatorial | 0.0
- 2: C10-C11-C12-C13 168°; C11-C12-C13-C14 -175°; C12-C13-C14-C15 -65°; C13-C14-C15-C16 87°; C14 on C15 equatorial | 7.2
- 3: C10-C11-C12-C13 -48°; C11-C12-C13-C14 -165°; C12-C13-C14-C15 76°; C13-C14-C15-C16 -168°; C14 on C15 equatorial | 7.3
- 4: C10-C11-C12-C13 72°; C11-C12-C13-C14 92°; C12-C13-C14-C15 -61°; C13-C14-C15-C16 -148°; C14 on C15 equatorial | 9.3
- 5: C10-C11-C12-C13 58°; C11-C12-C13-C14 65°; C12-C13-C14-C15 -93°; C13-C14-C15-C16 -67°; C14 on C15 axial | 12.4

### N=C(CBr)C1CC1

- 1: N1-C2-C3-Br4 116°; N1-C2-C5-C6 -34° | 0.0
- 2: N1-C2-C3-Br4 116°; N1-C2-C5-C6 35° | 1.7

15
N=C(CBr)C1CC1 conformer 1, 0.0 kJ/mol
N -1.4214 0.1952 -0.9854
C -0.2595 -0.2538 -0.7110
C 0.5312 -1.1240 -1.6446
Br 2.1652 -0.2177 -2.2028
C 0.3668 0.0465 0.5963
C 0.0792 1.3844 1.2339
C -0.5330 0.1539 1.8071
H -1.7122 -0.0900 -1.9178
H -0.0193 -1.3487 -2.5519
H 0.8582 -2.0392 -1.1589
H 1.3544 -0.3634 0.7456
H 0.8885 1.8567 1.7681
H -0.5672 2.0340 0.6640
H -0.1478 -0.2275 2.7399
H -1.5831 -0.0062 1.6174

15
N=C(CBr)C1CC1 conformer 2, 1.7 kJ/mol
N 0.5781 1.4104 1.0726
C 0.0209 0.9073 0.0420
C -0.4867 1.8708 -0.9861
Br 0.4808 1.6325 -2.6629
C -0.1997 -0.5357 -0.2366
C -0.5019 -1.4662 0.9149
C 0.8223 -1.5404 0.2332
H 0.8746 0.6820 1.7237
H -0.3194 2.8909 -0.6650
H -1.5307 1.6948 -1.2290
H -0.6844 -0.7521 -1.1769
H -0.5438 -1.0185 1.8972
H -1.2154 -2.2552 0.7375
H 1.0222 -2.3795 -0.4142
H 1.6832 -1.1411 0.7494

### O/N=C(/C[SiH3])C1CCC1

- 1: H10-O1-N2-C3 179°; N2-C3-C4-Si5 3°; N2-C3-C6-C7 70° | 0.0
- 2: H10-O1-N2-C3 -178°; N2-C3-C4-Si5 96°; N2-C3-C6-C7 178° | 2.3
- 3: H10-O1-N2-C3 179°; N2-C3-C4-Si5 103°; N2-C3-C6-C7 64° | 2.5
- 4: H10-O1-N2-C3 -179°; N2-C3-C4-Si5 104°; N2-C3-C6-C7 53° | 2.7

### CSc1c(O)cccc1/C=N/C1(NN)CCC1

- 1: C1-S2-C3-C4 106°; C3-C4-O5-H21 0°; C8-C9-C10-N11 -13°; C10-N11-C12-N13 106°; N11-C12-N13-N14 -60° | 0.0
- 2: C1-S2-C3-C4 -100°; C3-C4-O5-H21 -2°; C8-C9-C10-N11 9°; C10-N11-C12-N13 104°; N11-C12-N13-N14 -62° | 3.4
- 3: C1-S2-C3-C4 -101°; C3-C4-O5-H21 -1°; C8-C9-C10-N11 10°; C10-N11-C12-N13 -121°; N11-C12-N13-N14 -52° | 5.5
- 4: C1-S2-C3-C4 96°; C3-C4-O5-H21 3°; C8-C9-C10-N11 -11°; C10-N11-C12-N13 12°; N11-C12-N13-N14 79° | 10.9
- 5: C1-S2-C3-C4 -100°; C3-C4-O5-H21 -1°; C8-C9-C10-N11 16°; C10-N11-C12-N13 -176°; N11-C12-N13-N14 52° | 12.4